## Tautomeric equilibria, computed (isolated molecules, 298.15 K, ±2 kJ/mol)

tautomer A: tautomer B; ΔH (A to B) (kJ/mol); ΔG (A to B) (kJ/mol); B at equilibrium (%)
CCC(=O)Nc1cccc(CC)c1: CCC(O)=Nc1cccc(CC)c1; 44.7; 46.3; <1
CCC(=O)Nc1cccc(CC)c1: CC=C(O)Nc1cccc(CC)c1; 98.5; 99.1; <1